Computed electron affinities of radicals (isolated molecules, 298.15 K, from a machine-learned potential, ±0.5 kcal/mol)

radical: anion, electron affinity (kcal/mol)
- CC1CCC[C]1C=O: CC1CCC[C-]1C=O, 36.3